Calculated reaction energies (gas phase, 298.15 K, ±0.02 eV)

reaction                         reaction enthalpy (eV)  Gibbs energy of reaction (eV)
N#CCCC=O + OO = N#CCCC(=O)O + O  -3.832                  -3.782
N#CCCC=O + O = N#CCCC(O)O        -0.340                  0.179
N#CCCC=O + C = C=O + CCCC#N      0.421                   0.378
N#CCCC=O + [H][H] = N#CCCCO      -0.789                  -0.410